Computed bond dissociation enthalpies of COC(=O)c1ccnc(S(C)(=O)=O)n1 (gas phase, 298.15 K, ±0.6 kcal/mol):

bond,radicals formed,bond dissociation enthalpy (kcal/mol)
C-O,[CH3] + CS(=O)(=O)c1nccc(C([O])=O)n1,90.2
C-O,C[O] + CS(=O)(=O)c1nccc([C]=O)n1,102.5
C-C,CO[C]=O + CS(=O)(=O)c1n[c]ccn1,99.6
C-S,COC(=O)c1ccn[c]n1 + C[S](=O)=O,73.8
C-S,COC(=O)c1ccnc([S](=O)=O)n1 + [CH3],74.5
C-H,[CH2]OC(=O)c1ccnc(S(C)(=O)=O)n1 + [H],99.7
C-H,COC(=O)c1[c]cnc(S(C)(=O)=O)n1 + [H],116.6
C-H,COC(=O)c1c[c]nc(S(C)(=O)=O)n1 + [H],108.4
C-H,[CH2]S(=O)(=O)c1nccc(C(=O)OC)n1 + [H],105.3